Computed bond dissociation enthalpies of CC(C)(C)c1ccc(S)s1 (gas phase, 298.15 K, ±2 kJ/mol)

bond: radicals formed; bond dissociation enthalpy (kJ/mol)
C-C: [CH3] (methyl radical) + C[C](C)c1ccc(S)s1; 303
C-C: C[C](C)C (tert-butyl radical) + Sc1cc[c]s1; 437
C-S: CC(C)(C)c1cc[c]s1 + [SH] (sulfanyl radical); 384
C-H: [CH2]C(C)(C)c1ccc(S)s1 + [H] (hydrogen atom); 429
C-H: CC(C)(C)c1[c]cc(S)s1 + [H] (hydrogen atom); 479
C-H: CC(C)(C)c1c[c]c(S)s1 + [H] (hydrogen atom); 485
S-H: CC(C)(C)c1ccc([S])s1 + [H] (hydrogen atom); 308